## Reaction energies (calculated, gas phase, 298.15 K, from a machine-learned potential, ±3 kJ/mol)

reaction                                                                      type                                                heat of reaction (kJ/mol)
CC#CC=C(C)B(O)O + Br -> CC#CCC(C)(Br)B(O)O                                    addition of hydrogen bromide to the C=C bond        -45.1
CC#CC=C(C)B(O)O + ClCl -> CC#CC=C(CCl)B(O)O + Cl                              chlorination of a saturated carbon                  -113.3
CC#CC=C(C)B(O)O + O -> CC#CC(O)C(C)B(O)O                                      addition of water to the C=C bond                   -9.5
CC#CC=C(C)B(O)O + BrBr -> CC#CC(Br)C(C)(Br)B(O)O                              addition of bromine to the C=C bond                 -86.6
CC#CC=C(C)B(O)O + [H][H] -> CC#CCC(C)B(O)O                                    hydrogenation of the C=C bond                       -89.6
CC#CC=C(C)B(O)O + C -> C#CC=C(C)B(O)O + CC                                    exchange of groups with methane                     31.6
CC#CC=C(C)B(O)O + O -> CC#CCC(C)(O)B(O)O                                      addition of water to the C=C bond                   -21.9
CC#CC=C(C)B(O)O + C=CC=C -> CC#CC1CC=CCC1(C)B(O)O                             Diels-Alder reaction with 1,3-butadiene             -135.8
C=Cc1ccc(CN)s1 + [H][H] -> CCc1ccc(CN)s1                                      hydrogenation of the C=C bond                       -113.2
C=Cc1ccc(CN)s1 + O[N+](=O)[O-] -> C=Cc1sc(CN)cc1[N+](=O)[O-] + O              nitration of the aromatic ring with nitric acid     -118.8
C=Cc1ccc(CN)s1 + Br -> CC(Br)c1ccc(CN)s1                                      addition of hydrogen bromide to the C=C bond        -63.4
C=Cc1ccc(CN)s1 + ClCl -> C=Cc1sc(CN)cc1Cl + Cl                                chlorination of the aromatic ring                   -118.6
C=Cc1ccc(CN)s1 + ClCl -> C=Cc1cc(Cl)c(CN)s1 + Cl                              chlorination of the aromatic ring                   -120.3
C=Cc1ccc(CN)s1 + C=CC=C -> NCc1ccc(C2CC=CCC2)s1                               Diels-Alder reaction with 1,3-butadiene             -154.1
C=Cc1ccc(CN)s1 + Cl -> NCc1ccc(CCCl)s1                                        addition of hydrogen chloride to the C=C bond       -47.9
C=Cc1ccc(CN)s1 + C -> C=C + Cc1ccc(CN)s1                                      exchange of groups with methane                     33.8
CN(C)COC(=O)CF + C -> CC(=O)OCN(C)C + CF                                      exchange of groups with methane                     2.4
CN(C)COC(=O)CF + O -> CN(C)CO + O=C(O)CF                                      hydrolysis of the C(=O)-O bond                      19.4
CN(C)COC(=O)CF + C -> CCF + CN(C)COC=O                                        exchange of groups with methane                     16.2
CN(C)COC(=O)CF + ClCl -> CN(CCl)COC(=O)CF + Cl                                chlorination of a saturated carbon                  -132.5
CN(C)COC(=O)CF + ClCl -> CN(C)COC(=O)C(F)Cl + Cl                              chlorination of a saturated carbon                  -117.3
CC1CC(C=O)C(=O)O1 + CN -> CN=CC1CC(C)OC1=O + O                                imine formation with methylamine                    -25.4
CC1CC(C=O)C(=O)O1 + ClCl -> CC1OC(=O)C(C=O)C1Cl + Cl                          chlorination of a saturated carbon                  -115.8
CC1CC(C=O)C(=O)O1 + ClCl -> CC1CC(Cl)(C=O)C(=O)O1 + Cl                        chlorination of a saturated carbon                  -108.6
CC1CC(C=O)C(=O)O1 + C -> C=O + CC1CC(C)C(=O)O1                                exchange of groups with methane                     36.1
CC1CC(C=O)C(=O)O1 + NO -> CC1CC(C=NO)C(=O)O1 + O                              oxime formation                                     -55.0
CC1CC(C=O)C(=O)O1 + C#N -> CC1CC(C(O)C#N)C(=O)O1                              addition of hydrogen cyanide to the carbonyl group  -65.8
CC1CC(C=O)C(=O)O1 + O -> CC1CC(C(O)O)C(=O)O1                                  hydration of the carbonyl group                     -45.4
CC1CC(C=O)C(=O)O1 + CO -> COC(O)C1CC(C)OC1=O                                  addition of methanol to the carbonyl group          -65.5
FC(F)(F)OC1CN1 + ClCl -> FC(F)(F)OC1(Cl)CN1 + Cl                              chlorination of a saturated carbon                  -112.3
FC(F)(F)OC1CN1 + ClCl -> FC(F)(F)OC1NC1Cl + Cl                                chlorination of a saturated carbon                  -119.7
O=[N+]([O-])c1ncns1 + O[N+](=O)[O-] -> O=[N+]([O-])c1nsc([N+](=O)[O-])n1 + O  nitration of the aromatic ring with nitric acid     -75.3
O=[N+]([O-])c1ncns1 + ClCl -> O=[N+]([O-])c1nc(Cl)ns1 + Cl                    chlorination of the aromatic ring                   -108.6
O=[N+]([O-])c1ncns1 + 3 [H][H] -> Nc1ncns1 + 2 O                              reduction of the nitro group with hydrogen          -519.1